## Deprotonation enthalpies, calculated (isolated molecules, 298.15 K, machine-learned potential, ±0.02 eV)

### COCC=CCCN

ion formed: atom; deprotonation enthalpy (eV)
- COCC=CCC[NH-]: N; 17.005

### C#CCNC(=O)CO

- C#CC[N-]C(=O)CO: N; 14.972
- C#CCNC(=O)C[O-]: O; 15.505
- [C-]#CCNC(=O)CO: C; 15.852
- C#CCNC(=O)[CH-]O: C; 16.068

### Nc1ccnc(Cl)n1

- [NH-]c1ccnc(Cl)n1: N; 14.928

### N#CC(CN)CN

- N#C[C-](CN)CN: C; 15.927
- N#CC(C[NH-])CN: N; 16.399

### COCC(=O)CC(N)=O

- COCC(=O)[CH-]C(N)=O: C; 14.624
- CO[CH-]C(=O)CC(N)=O: C; 15.210
- COCC(=O)CC([NH-])=O: N; 15.230

### O=C(C[SiH3])CCO

- O=C([CH-][SiH3])CCO: C; 14.944
- O=C(C[SiH3])CC[O-]: O; 15.748